Bonds broken and formed, computed (gas phase, 298.15 K, bond dissociation enthalpies in kJ/mol, ±2 kJ/mol)

CCc1nc(Cl)co1 + O -> CO + Cc1nc(Cl)co1
Broken: C-C in CCc1nc(Cl)co1 325.5, O-H in O 496.4
Formed: C-O in CO 384.1, C-H in Cc1nc(Cl)co1 377.6
ΔH = 821.9 - 761.7 = 60.2 kJ/mol

CCc1nc(N)co1 + Br -> CCc1nc(Br)co1 + N
Broken: C-N in CCc1nc(N)co1 458.1, Br-H in Br 364.7
Formed: C-Br in CCc1nc(Br)co1 357.3, N-H in N 448.6
ΔH = 822.8 - 805.9 = 16.9 kJ/mol